# Isomers, computed (isolated molecules, 298.15 K)

## C13H13F3O (±0.3 kcal/mol)

isomer: ΔH relative to the lowest isomer listed (kcal/mol)
- FC(F)(F)c1ccc(CO/C=C\C2CC2)cc1: 0.0
- FC(F)(F)c1ccc(CO/C=C/C2CC2)cc1: 0.4

## C10H18N2O2 (±0.6 kcal/mol)

- NC[C@@H]1C[C@@H]2CCCN[C@H]2[C@H]1C(=O)O: 0.0
- O=C(O)[C@@]12CCCCC[C@H]1NCNC2: 3.6
- O=C(NC1CCCC1)O[C@@H]1CCNC1: 7.0
- CC(=O)N[C@@H]1C[C@@H](N(C)C)CCC1=O: 7.4
- COC(=O)[C@@]12CCCC[C@H]1NCNC2: 9.2
- CC(=O)N[C@@H]1CCC(=O)[C@H](N(C)C)C1: 12.9
- NN[C@@]12CCC[C@@H]1C[C@@H](C(=O)O)CC2: 15.9
- CC(=O)N1COC[C@@H]2CNCCC[C@@H]21: 22.9
- C=C[C@@H]1CC[C@@](C(=O)O)(N(C)C)NC1: 27.1
- CO[C@@H]1CC[C@@H]2NC[C@]3(OC)N[C@@H]3[C@@H]21: 61.5
- CNC1([N+](=O)[O-])C[C@@H]2CCCC[C@H]2C1: 65.1
- O=[N+]([O-])[C@@H]1C[C@H]1CC[C@H]1CCCCN1: 90.5

## C13H14O2 (±0.7 kcal/mol)

- CC(C)(C)c1ccc2cc(C=O)oc2c1: 0.0
- C=C(C)CC(=O)/C=C(\O)c1ccccc1: 2.9
- O=C(O)c1cccc(/C=C/C2CCC2)c1: 5.4
- CC(=O)OC=C=CCCc1ccccc1: 27.2
- CC(=O)O[C@@H]1[C@H]2[C@H](Cc3ccccc3)[C@@H]12: 37.8
- C#CC/C=C(\O)Cc1ccc(OC)cc1: 55.1